Acidities of C=CC1CCC(N)C1, calculated (isolated molecules, 298.15 K, machine-learned potential, ±1.9 kJ/mol):

| ion formed | atom | deprotonation enthalpy (kJ/mol) |
| --- | --- | --- |
| C=CC1CCC([NH-])C1 | N | 1639.1 |